Computed bonds broken and formed (isolated molecules, 298.15 K, bond dissociation enthalpies in kJ/mol, ±1.8 kJ/mol):

CSCCc1ccccc1 + Br → BrCCc1ccccc1 + CS
Broken: C-S in CSCCc1ccccc1 308, Br-H in Br 365
Formed: C-Br in BrCCc1ccccc1 301, S-H in CS 360
ΔH = 673 - 661 = 12 kJ/mol

CSCCl + S → SCCl + CS
Broken: C-S in CSCCl 296, S-H in S 380
Formed: C-S in SCCl 297, S-H in CS 360
ΔH = 676 - 657 = 19 kJ/mol

CSCF + CCl → C + CSC(F)Cl
Broken: H-C in CSCF 401, C-Cl in CCl 350
Formed: H-C in C 438, C-Cl in CSC(F)Cl 331
ΔH = 751 - 769 = -18 kJ/mol

CSCSCBr + ClCl → CSC(Cl)SCBr + Cl
Broken: C-H in CSCSCBr 382, Cl-Cl in ClCl 242
Formed: C-Cl in CSC(Cl)SCBr 301, H-Cl in Cl 431
ΔH = 624 - 732 = -108 kJ/mol